Isomers, computed (isolated molecules, 298.15 K)

C11H9F3 (±0.01 eV):

isomer,enthalpy above the lowest of these (eV)
C=C(/C=C\C(F)(F)F)c1ccccc1,0.188
C=C(/C=C/C(F)(F)F)c1ccccc1,0.000

C6H9FO (±0.016 eV):

isomer,enthalpy above the lowest of these (eV)
CC#C[C@H](F)COC,2.106
C=CCCO/C=C/F,1.730
C#CC[C@H](F)CCO,1.621
COC/C=C/C=C\F,1.540
C=COCC(=C)CF,1.498
C=C(C)C/C(O)=C/F,0.919
C=CCCC(=O)CF,0.643
O=C[C@H]1CCC[C@@H]1F,0.000

C12H12O3 (±0.011 eV):

isomer,enthalpy above the lowest of these (eV)
CC(=O)[C@H]1C[C@@H](c2ccccc2)OC1=O,0.032
CC(=O)[C@H]1C[C@H](c2ccccc2)OC1=O,0.000

C4H5ClF3NO2 (±0.02 eV):

isomer,enthalpy above the lowest of these (eV)
O=[N+]([O-])CC[C@H](Cl)C(F)(F)F,3.014
O=N[C@H](CCCl)OC(F)(F)F,2.750
O/N=C(\CCCl)OC(F)(F)F,2.111
N=C(CCl)OCOC(F)(F)F,0.831
O=C(NCCl)OCC(F)(F)F,0.000

C7H15NO2S (±0.02 eV):

isomer,enthalpy above the lowest of these (eV)
CN(C)C/C=C/CS(C)(=O)=O,1.619
CCC/N=C(\C[S@](C)=O)OC,1.601
COCC/C(=N\CSC)OC,1.576
CS(=O)(=O)C[C@H](N)CC1CC1,1.413
CN(C)CC(=S)OCCCO,1.367
CN(C)COC(=S)CCCO,1.215
CC(C)C/C=N/CS(C)(=O)=O,0.976
CC(C)C/N=C/CS(C)(=O)=O,0.966
CN(C)CC(=O)SCCCO,0.873
COCCN(C)C(=O)CSC,0.837
C[C@H](CN(C)C)OC(=O)CS,0.521
CSC[C@H](C)OC(=O)CCN,0.000

C14H26F3NO3 (±0.013 eV):

isomer,enthalpy above the lowest of these (eV)
CC(C)C[C@H](C)[C@@H]1CCNC[C@H]1[C@H](OCO)OC(F)(F)F,0.228
CC(C)C[C@H](C)[C@H]1CCNC[C@H]1[C@@H](OCO)OC(F)(F)F,0.158
CC(C)C[C@H](C)[C@H]1CCNC[C@H]1[C@H](OCO)OC(F)(F)F,0.065
CC(C)C[C@H](C)[C@H]1CCNC[C@@H]1[C@H](OCO)OC(F)(F)F,0.000